A distorted molecule, computed forces (kJ/mol/Å, ±0.9) and positions (Å). Atoms in the order of the SMILES, hydrogens last

C=C[C@@H](S)OC/C=C\OC:

Energy above the relaxed shape: 30.1 kJ/mol

22
forces, positions
C 13.3 15.0 94.6 0.216 -0.199 3.375
C -35.2 3.6 -0.9 -0.877 -0.206 2.624
C 22.1 41.6 -57.1 -0.832 -0.257 1.142
S 85.2 -1.3 -59.7 -1.450 -1.868 0.523
O -2.9 -33.2 -16.7 -1.576 0.845 0.653
C -190.6 -12.5 73.2 -1.372 1.061 -0.767
C 418.8 146.7 -121.2 -0.057 1.572 -1.014
C -208.3 72.7 90.1 0.993 0.863 -1.561
O -5.3 -72.9 -25.7 0.820 -0.434 -1.867
C 118.2 169.5 -25.2 1.902 -1.060 -2.529
H 33.3 -6.9 -77.4 0.101 -0.153 4.474
H -33.1 -4.5 21.6 1.217 -0.208 2.937
H 40.2 -4.0 -23.0 -1.875 -0.163 3.079
H -52.5 -18.2 36.9 0.210 -0.191 0.752
H -81.7 1.7 57.0 -2.527 -1.879 1.256
H -1.0 -12.6 -10.2 -1.554 0.129 -1.293
H 41.9 -36.0 17.0 -2.160 1.785 -1.050
H -68.7 -129.6 -13.1 0.236 2.640 -0.782
H 15.6 27.0 3.7 1.973 1.264 -1.753
H -45.1 -125.6 9.7 1.668 -2.067 -2.709
H -50.0 -14.6 -35.5 2.827 -0.976 -1.917
H -14.1 -6.1 61.9 2.096 -0.601 -3.525